## Calculated bond strengths (gas phase, 298.15 K, ±0.03 eV)

### Fc1cccc2cc(Cc3ccccc3)[nH]c12

| bond | radicals formed | bond dissociation enthalpy (eV) |
| --- | --- | --- |
| C-H | Fc1cccc2cc([CH]c3ccccc3)[nH]c12 + [H] | 3.483 |
| C-C | [CH2]c1cc2cccc(F)c2[nH]1 + [c]1ccccc1 | 3.845 |
| N-H | Fc1cccc2c1[N]C(Cc1ccccc1)=C2 + [H] | 4.013 |
| C-C | Fc1cccc2c[c][nH]c12 + [CH2]c1ccccc1 | 4.319 |
| C-H | Fc1cccc2cc(Cc3c[c]ccc3)[nH]c12 + [H] | 4.884 |
| C-H | Fc1cccc2cc(Cc3[c]cccc3)[nH]c12 + [H] | 4.884 |
| C-H | Fc1cccc2cc(Cc3cc[c]cc3)[nH]c12 + [H] | 4.898 |
| C-H | Fc1c[c]cc2cc(Cc3ccccc3)[nH]c12 + [H] | 4.909 |
| C-H | Fc1cc[c]c2cc(Cc3ccccc3)[nH]c12 + [H] | 4.938 |
| C-H | Fc1[c]ccc2cc(Cc3ccccc3)[nH]c12 + [H] | 5.003 |
| C-H | Fc1cccc2[c]c(Cc3ccccc3)[nH]c12 + [H] | 5.204 |
| C-F | [F] + [c]1cccc2cc(Cc3ccccc3)[nH]c12 | 5.467 |

### Fc1cccc2cc(Cl)[nH]c12

| bond | radicals formed | bond dissociation enthalpy (eV) |
| --- | --- | --- |
| N-H | Fc1cccc2c1[N]C(Cl)=C2 + [H] | 3.941 |
| C-Cl | Fc1cccc2c[c][nH]c12 + [Cl] | 4.400 |
| C-H | Fc1c[c]cc2cc(Cl)[nH]c12 + [H] | 4.916 |
| C-H | Fc1cc[c]c2cc(Cl)[nH]c12 + [H] | 4.954 |
| C-H | Fc1[c]ccc2cc(Cl)[nH]c12 + [H] | 5.010 |
| C-H | Fc1cccc2[c]c(Cl)[nH]c12 + [H] | 5.265 |
| C-F | [F] + Clc1cc2ccc[c]c2[nH]1 | 5.464 |

### Fc1cccc2cc[nH]c12

| bond | radicals formed | bond dissociation enthalpy (eV) |
| --- | --- | --- |
| N-H | Fc1cccc2c1[N]C=C2 + [H] | 4.060 |
| C-H | Fc1c[c]cc2cc[nH]c12 + [H] | 4.912 |
| C-H | Fc1cc[c]c2cc[nH]c12 + [H] | 4.942 |
| C-H | Fc1[c]ccc2cc[nH]c12 + [H] | 5.005 |
| C-H | Fc1cccc2c[c][nH]c12 + [H] | 5.179 |
| C-H | Fc1cccc2[c]c[nH]c12 + [H] | 5.209 |
| C-F | [F] + [c]1cccc2cc[nH]c12 | 5.468 |

### N#Cc1cc2cccc(-c3ccccc3)c2[nH]1

| bond | radicals formed | bond dissociation enthalpy (eV) |
| --- | --- | --- |
| N-H | N#CC1=Cc2cccc(-c3ccccc3)c2[N]1 + [H] | 4.074 |
| C-H | N#Cc1cc2cccc(-c3[c]cccc3)c2[nH]1 + [H] | 4.839 |
| C-H | N#Cc1cc2cccc(-c3c[c]ccc3)c2[nH]1 + [H] | 4.889 |
| C-H | N#Cc1cc2cccc(-c3cc[c]cc3)c2[nH]1 + [H] | 4.904 |
| C-H | N#Cc1cc2c[c]cc(-c3ccccc3)c2[nH]1 + [H] | 4.912 |
| C-H | N#Cc1cc2cc[c]c(-c3ccccc3)c2[nH]1 + [H] | 4.915 |
| C-H | N#Cc1cc2[c]ccc(-c3ccccc3)c2[nH]1 + [H] | 4.935 |
| C-C | N#Cc1cc2ccc[c]c2[nH]1 + [c]1ccccc1 | 5.213 |
| C-H | N#Cc1[c]c2cccc(-c3ccccc3)c2[nH]1 + [H] | 5.241 |
| C-C | [C]#N + [c]1cc2cccc(-c3ccccc3)c2[nH]1 | 6.055 |

### N#Cc1cc2cccc(C#N)c2[nH]1

| bond | radicals formed | bond dissociation enthalpy (eV) |
| --- | --- | --- |
| N-H | N#CC1=Cc2cccc(C#N)c2[N]1 + [H] | 4.233 |
| C-H | N#Cc1cc2[c]ccc(C#N)c2[nH]1 + [H] | 4.942 |
| C-H | N#Cc1cc2c[c]cc(C#N)c2[nH]1 + [H] | 4.945 |
| C-H | N#Cc1cc2cc[c]c(C#N)c2[nH]1 + [H] | 4.986 |
| C-H | N#Cc1[c]c2cccc(C#N)c2[nH]1 + [H] | 5.265 |
| C-C | N#Cc1cc2ccc[c]c2[nH]1 + [C]#N | 5.863 |
| C-C | [C]#N + N#Cc1cccc2c[c][nH]c12 | 5.996 |

### N#Cc1cc2cccc(C(F)(F)F)c2[nH]1

| bond | radicals formed | bond dissociation enthalpy (eV) |
| --- | --- | --- |
| N-H | N#CC1=Cc2cccc(C(F)(F)F)c2[N]1 + [H] | 4.262 |
| C-C | N#Cc1cc2ccc[c]c2[nH]1 + F[C](F)F | 4.824 |
| C-H | N#Cc1cc2[c]ccc(C(F)(F)F)c2[nH]1 + [H] | 4.940 |
| C-H | N#Cc1cc2c[c]cc(C(F)(F)F)c2[nH]1 + [H] | 4.946 |
| C-H | N#Cc1cc2cc[c]c(C(F)(F)F)c2[nH]1 + [H] | 4.958 |
| C-F | N#Cc1cc2cccc([C](F)F)c2[nH]1 + [F] | 5.104 |
| C-H | N#Cc1[c]c2cccc(C(F)(F)F)c2[nH]1 + [H] | 5.265 |
| C-C | [C]#N + FC(F)(F)c1cccc2c[c][nH]c12 | 5.989 |

### N#Cc1cc2cccc(C(N)=O)c2[nH]1

| bond | radicals formed | bond dissociation enthalpy (eV) |
| --- | --- | --- |
| N-H | N#CC1=Cc2cccc(C(N)=O)c2[N]1 + [H] | 4.114 |
| C-N | N#Cc1cc2cccc([C]=O)c2[nH]1 + [NH2] | 4.347 |
| C-C | N#Cc1cc2ccc[c]c2[nH]1 + N[C]=O | 4.629 |
| C-H | N#Cc1cc2cc[c]c(C(N)=O)c2[nH]1 + [H] | 4.827 |
| N-H | N#Cc1cc2cccc(C([NH])=O)c2[nH]1 + [H] | 4.830 |
| C-H | N#Cc1cc2c[c]cc(C(N)=O)c2[nH]1 + [H] | 4.925 |
| C-H | N#Cc1cc2[c]ccc(C(N)=O)c2[nH]1 + [H] | 4.928 |
| C-H | N#Cc1[c]c2cccc(C(N)=O)c2[nH]1 + [H] | 5.252 |
| C-C | [C]#N + NC(=O)c1cccc2c[c][nH]c12 | 6.031 |

### N#Cc1cc2cccc(C3CC3)c2[nH]1

| bond | radicals formed | bond dissociation enthalpy (eV) |
| --- | --- | --- |
| N-H | N#CC1=Cc2cccc(C3CC3)c2[N]1 + [H] | 3.990 |
| C-H | N#Cc1cc2cccc([C]3CC3)c2[nH]1 + [H] | 4.163 |
| C-H | N#Cc1cc2cccc(C3[CH]C3)c2[nH]1 + [H] | 4.731 |
| C-H | N#Cc1cc2c[c]cc(C3CC3)c2[nH]1 + [H] | 4.908 |
| C-H | N#Cc1cc2cc[c]c(C3CC3)c2[nH]1 + [H] | 4.915 |
| C-H | N#Cc1cc2[c]ccc(C3CC3)c2[nH]1 + [H] | 4.932 |
| C-C | N#Cc1cc2ccc[c]c2[nH]1 + [CH]1CC1 | 4.978 |
| C-H | N#Cc1[c]c2cccc(C3CC3)c2[nH]1 + [H] | 5.238 |
| C-C | [C]#N + [c]1cc2cccc(C3CC3)c2[nH]1 | 6.067 |